**Computed geometry of CC(C)(C)[C@H](O)COC(F)(F)F, C7H13F3O2 (isolated molecules, Å, at the energy minimum)**

Rotational constants (GHz): 1.919, 0.427, 0.408

25
CC(C)(C)[C@H](O)COC(F)(F)F
C -0.5511 0.7638 1.8837
H -2.9529 0.4780 0.5524
O 0.1017 0.6026 -1.7938
C -1.0932 2.3504 0.0481
H 1.2296 1.0426 -0.1208
F 1.6065 -3.4224 -1.2861
H -0.4653 -0.2731 2.2082
H -1.3633 1.2171 2.4518
C 2.4668 -2.4736 -0.9003
C 0.7643 -1.0256 -0.1691
H -0.2181 2.9575 0.2849
H 0.8628 0.2871 -2.2874
C -0.8438 0.8811 0.3885
C -2.0864 0.0655 0.0351
H 0.3712 1.2840 2.1480
O 1.9452 -1.2447 -0.9716
F 2.8550 -2.7926 0.3400
H -1.3167 2.4716 -1.0089
H -1.9345 2.7287 0.6293
H -0.0189 -1.7026 -0.5042
F 3.5231 -2.5241 -1.6915
H 1.0087 -1.2075 0.8750
H -2.2783 0.0962 -1.0356
C 0.3778 0.4168 -0.4161
H -1.9900 -0.9768 0.3406